A relaxed molecule, calculated positions (bohr). Atoms in no particular order

atom,x (bohr),y (bohr),z (bohr)
H1,-3.376,2.968,1.146
C2,0.705,0.359,-0.859
C3,-3.682,1.013,0.632
H4,6.955,-2.492,-0.510
H5,-2.502,-1.945,-1.861
H6,-4.290,-2.702,2.399
C7,5.591,-0.962,-0.391
H8,5.316,-0.410,1.573
O9,-6.263,0.264,0.537
C10,-2.058,0.029,-1.486
O11,6.437,1.029,-1.879
H12,-5.164,0.005,4.396
O13,1.559,2.326,-0.043
C14,-4.710,-0.704,2.533
H15,-2.431,1.109,-3.205
S16,2.596,-2.313,-1.448
H17,5.320,2.423,-1.536

Bonds of each atom but hydrogen, with their lengths:
C2: C10 2.852, O13 2.294, S16 3.326
C3: H1 2.044, O9 2.689, C10 2.845, C14 2.760
C7: H4 2.053, H8 2.059, O11 2.626, S16 3.451
O9: C3 2.689, C14 2.708
C10: C2 2.852, C3 2.845, H5 2.058, H15 2.064
O11: C7 2.626, H17 1.819
O13: C2 2.294
C14: C3 2.760, H6 2.046, O9 2.708, H12 2.044
S16: C2 3.326, C7 3.451

Double bond: C2=O13

SMILES: O=C(C[C@@H]1CO1)SCO

Atoms in the order of the SMILES: O13, C2, C10, C3, C14, O9, S16, C7, O11